Geometry, calculated (isolated molecules, Å, at the energy minimum):

15
C6H6O2S
S -3.0575 2.2724 0.9475
C 1.5963 -0.6688 0.4802
H 1.2799 -1.1034 1.4268
C -2.6828 1.3152 -0.4424
H -3.4629 1.3680 -1.1907
C -0.4707 0.3745 0.1955
H -1.5575 0.0226 -1.6459
C 2.4982 -1.5640 -0.2301
O 0.4470 -0.4461 -0.3504
H 3.9326 -2.9552 -1.2964
C -1.6064 0.5514 -0.7065
O -0.3244 0.8735 1.2932
H 2.0786 0.2835 0.6936
H -1.9330 1.9794 1.6197
C 3.2625 -2.3030 -0.7940
SMILES: C#CCOC(=O)/C=C\S

23
C7H11BO4
H 1.4778 2.0211 1.4273
B -2.5238 -0.3437 0.6631
H 2.7398 -1.7764 0.4709
C 1.3233 0.8451 -1.8443
O -0.6706 0.0885 -0.8450
C 1.4762 0.9497 1.5694
H -3.9726 -0.8129 1.8542
H -2.3625 -0.9268 -1.4952
H 1.0356 -1.8404 0.0489
O -1.6419 -0.1868 1.6821
H -0.7730 0.0875 1.3650
H -2.5822 0.7910 -1.2561
O -3.8071 -0.7090 0.9150
H 1.5168 -1.6645 1.7473
H 1.7588 1.2165 -2.7607
C -2.1023 -0.0954 -0.8397
C 1.7559 -1.3794 0.7247
C -0.1408 0.6535 -1.9400
C 2.1069 0.6196 -0.7830
H 3.1681 0.8064 -0.9181
O -0.7832 0.9711 -2.9096
C 1.7321 0.1121 0.5612
H 1.2689 0.5735 2.5628
SMILES: C=C(C)/C=C\C(=O)OCB(O)O

19
C7H9BrO2
C -0.7017 1.1623 -1.6860
C 0.1456 0.2274 -0.9593
O 0.6847 -1.1483 2.2968
C 0.9518 -1.0276 0.9604
C 1.4746 -2.0734 2.9833
C 0.0300 -0.0627 0.3453
H 2.4702 -2.1408 2.5633
H -0.7179 0.3828 0.9840
H 1.4624 -1.7975 4.0282
H 0.3326 0.8485 -3.5001
H -1.4082 2.4593 -0.1299
H -1.0729 2.0498 -3.5712
H 0.9294 -0.2714 -1.5182
H -2.5035 1.1429 -0.5233
C -0.4691 1.3660 -2.9918
Br 0.7208 -3.8639 2.8779
H -2.3551 2.5201 -1.6198
O 1.8314 -1.6359 0.4121
C -1.8051 1.8625 -0.9517
SMILES: C=C(C)/C=C/C(=O)OCBr

20
C8H9NO2
C -1.7763 -2.6426 0.9221
C 1.4082 0.9319 0.7333
N -3.6533 -1.5078 -0.5180
C 0.8841 -0.1973 1.2415
C 1.1702 1.6316 -0.5299
H -0.8867 1.1382 -0.9049
C 1.9738 2.6737 -0.8022
O -0.8879 -1.6788 1.4717
C 0.0469 1.2641 -1.4538
H 1.8508 3.2530 -1.7060
H 2.0952 1.4522 1.3916
H 0.2422 0.3260 -1.9657
H -1.2361 -3.3616 0.3102
O 0.0255 -1.5252 -0.5755
C -0.0038 -1.1608 0.5696
H 2.7706 2.9594 -0.1293
C -2.8184 -2.0067 0.1052
H 1.1259 -0.4608 2.2620
H -2.2377 -3.1394 1.7695
H -0.0934 2.0508 -2.1913
SMILES: C=C(C)/C=C\C(=O)OCC#N